**Geometry, computed (gas phase, Å, at the energy minimum)**

**OB(O)[C@@H]1CC[C@@](Cl)(O[C@@H]2CCCCN2)S1, C9H17BClNO3S**

33
OB(O)[C@@H]1CC[C@@](Cl)(O[C@@H]2CCCCN2)S1
Cl 2.11 -1.07 0.63
H 0.99 -0.94 -3.44
O 1.80 -4.60 -1.99
H 1.75 -4.31 -1.07
N -1.05 1.69 0.36
C 0.21 -2.58 -2.25
H -0.52 -0.00 -1.70
H 1.47 -4.87 -4.36
C 0.50 -0.29 -1.43
H -0.01 0.33 3.30
H -0.74 -2.45 -2.78
S -0.14 -2.70 -0.47
H -2.01 1.37 0.41
H 0.46 2.74 3.13
O -0.44 -0.51 0.86
H -1.27 4.36 2.49
C -0.26 0.85 1.24
B 1.00 -3.85 -2.79
C -0.98 3.09 0.77
H -1.68 0.58 2.80
C -1.40 3.31 2.22
H -2.46 3.08 2.32
C 1.05 -1.30 -2.42
H 1.10 0.61 -1.34
C -0.58 2.42 3.15
C -0.66 0.96 2.70
C 0.41 -1.02 -0.09
H 0.79 1.13 1.13
H -0.93 2.51 4.18
H 2.10 -1.50 -2.19
O 0.92 -4.13 -4.11
H 0.06 3.42 0.64
H -1.59 3.68 0.09

Rotational constants (GHz): 1.130, 0.200, 0.190

**OB(O)[C@@H]1CC[C@@](Cl)(O[C@H]2CCCCN2)S1, C9H17BClNO3S**

33
OB(O)[C@@H]1CC[C@@](Cl)(O[C@H]2CCCCN2)S1
C -0.46 1.16 1.89
C 1.36 -0.60 -0.76
H -0.47 4.35 0.54
H -2.63 1.32 1.78
H 1.43 -3.61 -2.08
H 0.37 -4.38 -0.91
C -1.78 1.10 1.14
B -2.22 3.55 0.44
H 1.83 0.30 -1.15
O 0.66 -0.28 0.45
H -1.91 0.10 0.73
H 0.78 -1.03 -2.65
N 0.37 -1.04 -1.72
C 0.86 -3.44 -1.17
C 0.60 1.04 0.82
H 2.58 -3.72 0.12
C 2.42 -1.64 -0.41
C -0.19 -2.36 -1.43
C 1.80 -2.98 -0.05
S 0.07 2.20 -0.50
C -1.70 2.12 -0.02
H -0.34 2.11 2.41
H 1.23 -2.88 0.88
H -2.27 1.76 -0.87
H -0.81 -2.25 -0.54
O -1.39 4.59 0.71
H -0.84 -2.64 -2.25
H -0.34 0.34 2.61
H 3.06 -1.76 -1.29
H -3.79 4.58 0.90
O -3.56 3.70 0.60
H 3.04 -1.26 0.40
Cl 2.23 1.58 1.40

Rotational constants (GHz): 0.794, 0.261, 0.224